## Geometry, computed (gas phase, Å, at the energy minimum)

28
C11H13NO3
H -3.992 0.131 -1.130
C 2.952 -0.309 1.125
C 1.399 0.035 2.923
H 0.477 1.274 -2.863
O 0.573 -0.589 0.776
H -1.441 1.624 -1.734
C 1.647 -0.262 1.597
H 3.148 -0.542 0.087
H -0.434 -1.232 -1.632
C 0.353 0.196 -0.313
N 4.003 -0.076 1.907
C -2.503 0.033 -2.726
H -2.225 -0.773 -3.406
O -0.285 0.836 -3.251
H -2.059 -1.577 0.127
H -2.241 0.146 0.391
C -3.189 -0.524 -1.462
O 1.010 1.169 -0.574
H 4.640 0.398 3.803
C 2.495 0.279 3.741
C 3.768 0.214 3.190
C -0.786 -0.322 -1.134
H -3.121 0.736 -3.278
C -1.221 0.662 -2.214
C -2.085 -0.614 -0.375
H 2.364 0.515 4.787
H 0.385 0.067 3.292
H -3.632 -1.498 -1.656

Structure: O=C(Oc1cccnc1)[C@H]1CCC[C@@H]1O